## Effects of one substituent (computed, gas phase, 298.15 K, ±0.6 kcal/mol)

### Bond dissociation enthalpy

{"substituent": "H", "molecule": "CP(C)C(C)(O)C#N", "product": "CP(C)[C](O)C#N + [CH3]", "bond_dissociation_enthalpy_kcal_per_mol": 75.5}
{"substituent": "4-(trifluoromethyl)phenyl", "molecule": "CP(C)C(O)(C#N)Cc1ccc(C(F)(F)F)cc1", "product": "CP(C)[C](O)C#N + [CH2]c1ccc(C(F)(F)F)cc1", "bond_dissociation_enthalpy_kcal_per_mol": 64.2}
{"substituent": "dihydroxyboryl", "molecule": "CP(C)C(O)(C#N)CB(O)O", "product": "CP(C)[C](O)C#N + [CH2]B(O)O", "bond_dissociation_enthalpy_kcal_per_mol": 72.8}
{"substituent": "cyanomethyl", "molecule": "CP(C)C(O)(C#N)CCC#N", "product": "CP(C)[C](O)C#N + [CH2]CC#N", "bond_dissociation_enthalpy_kcal_per_mol": 75.7}
{"substituent": "silyl", "molecule": "CP(C)C(O)(C#N)C[SiH3]", "product": "CP(C)[C](O)C#N + [CH2][SiH3]", "bond_dissociation_enthalpy_kcal_per_mol": 71.8}
{"substituent": "4-pyridyl", "molecule": "CP(C)C(O)(C#N)Cc1ccncc1", "product": "CP(C)[C](O)C#N + [CH2]c1ccncc1", "bond_dissociation_enthalpy_kcal_per_mol": 64.9}
{"substituent": "4-chlorophenyl", "molecule": "CP(C)C(O)(C#N)Cc1ccc(Cl)cc1", "product": "CP(C)[C](O)C#N + [CH2]c1ccc(Cl)cc1", "bond_dissociation_enthalpy_kcal_per_mol": 64.4}
{"substituent": "carbamoyl", "molecule": "CP(C)C(O)(C#N)CC(N)=O", "product": "CP(C)[C](O)C#N + [CH2]C(N)=O", "bond_dissociation_enthalpy_kcal_per_mol": 74.4}

{"substituent": "cyclopropyl", "molecule": "CCc1cccc(S(=O)(=O)NCC2CC2)c1", "product": "CCc1cccc(S(=O)(=O)N[CH]C2CC2)c1 + [H]", "bond_dissociation_enthalpy_kcal_per_mol": 93.5}
{"substituent": "carboxy", "molecule": "CCc1cccc(S(=O)(=O)NCC(=O)O)c1", "product": "CCc1cccc(S(=O)(=O)N[CH]C(=O)O)c1 + [H]", "bond_dissociation_enthalpy_kcal_per_mol": 85.7}
{"substituent": "methylsulfonyl", "molecule": "CCc1cccc(S(=O)(=O)NCS(C)(=O)=O)c1", "product": "CCc1cccc(S(=O)(=O)N[CH]S(C)(=O)=O)c1 + [H]", "bond_dissociation_enthalpy_kcal_per_mol": 92.7}
{"substituent": "amino", "molecule": "CCc1cccc(S(=O)(=O)NCN)c1", "product": "CCc1cccc(S(=O)(=O)N[CH]N)c1 + [H]", "bond_dissociation_enthalpy_kcal_per_mol": 90.8}
{"substituent": "mercapto", "molecule": "CCc1cccc(S(=O)(=O)NCS)c1", "product": "CCc1cccc(S(=O)(=O)N[CH]S)c1 + [H]", "bond_dissociation_enthalpy_kcal_per_mol": 91.9}
{"substituent": "ethynyl", "molecule": "C#CCNS(=O)(=O)c1cccc(CC)c1", "product": "C#C[CH]NS(=O)(=O)c1cccc(CC)c1 + [H]", "bond_dissociation_enthalpy_kcal_per_mol": 84.1}
{"substituent": "H", "molecule": "CCc1cccc(S(=O)(=O)NC)c1", "product": "[CH2]NS(=O)(=O)c1cccc(CC)c1 + [H]", "bond_dissociation_enthalpy_kcal_per_mol": 95.8}
{"substituent": "trifluoromethyl", "molecule": "CCc1cccc(S(=O)(=O)NCC(F)(F)F)c1", "product": "CCc1cccc(S(=O)(=O)N[CH]C(F)(F)F)c1 + [H]", "bond_dissociation_enthalpy_kcal_per_mol": 95.4}
{"substituent": "fluoro", "molecule": "CCc1cccc(S(=O)(=O)NCF)c1", "product": "CCc1cccc(S(=O)(=O)N[CH]F)c1 + [H]", "bond_dissociation_enthalpy_kcal_per_mol": 99.9}
{"substituent": "isopropyl", "molecule": "CCc1cccc(S(=O)(=O)NCC(C)C)c1", "product": "CCc1cccc(S(=O)(=O)N[CH]C(C)C)c1 + [H]", "bond_dissociation_enthalpy_kcal_per_mol": 95.0}
{"substituent": "vinyl", "molecule": "C=CCNS(=O)(=O)c1cccc(CC)c1", "product": "C=C[CH]NS(=O)(=O)c1cccc(CC)c1 + [H]", "bond_dissociation_enthalpy_kcal_per_mol": 80.8}
{"substituent": "methoxy", "molecule": "CCc1cccc(S(=O)(=O)NCOC)c1", "product": "CCc1cccc(S(=O)(=O)N[CH]OC)c1 + [H]", "bond_dissociation_enthalpy_kcal_per_mol": 95.5}
{"substituent": "carbamoyl", "molecule": "CCc1cccc(S(=O)(=O)NCC(N)=O)c1", "product": "CCc1cccc(S(=O)(=O)N[CH]C(N)=O)c1 + [H]", "bond_dissociation_enthalpy_kcal_per_mol": 86.0}
{"substituent": "ethyl", "molecule": "CCCNS(=O)(=O)c1cccc(CC)c1", "product": "CC[CH]NS(=O)(=O)c1cccc(CC)c1 + [H]", "bond_dissociation_enthalpy_kcal_per_mol": 94.7}
{"substituent": "aminomethyl", "molecule": "CCc1cccc(S(=O)(=O)NCCN)c1", "product": "CCc1cccc(S(=O)(=O)N[CH]CN)c1 + [H]", "bond_dissociation_enthalpy_kcal_per_mol": 94.4}
{"substituent": "nitro", "molecule": "CCc1cccc(S(=O)(=O)NC[N+](=O)[O-])c1", "product": "CCc1cccc(S(=O)(=O)N[CH][N+](=O)[O-])c1 + [H]", "bond_dissociation_enthalpy_kcal_per_mol": 90.8}
{"substituent": "dimethylamino", "molecule": "CCc1cccc(S(=O)(=O)NCN(C)C)c1", "product": "CCc1cccc(S(=O)(=O)N[CH]N(C)C)c1 + [H]", "bond_dissociation_enthalpy_kcal_per_mol": 91.4}
{"substituent": "cyano", "molecule": "CCc1cccc(S(=O)(=O)NCC#N)c1", "product": "CCc1cccc(S(=O)(=O)N[CH]C#N)c1 + [H]", "bond_dissociation_enthalpy_kcal_per_mol": 87.1}
{"substituent": "acetamido", "molecule": "CCc1cccc(S(=O)(=O)NCNC(C)=O)c1", "product": "CCc1cccc(S(=O)(=O)N[CH]NC(C)=O)c1 + [H]", "bond_dissociation_enthalpy_kcal_per_mol": 94.3}
{"substituent": "hydroxy", "molecule": "CCc1cccc(S(=O)(=O)NCO)c1", "product": "CCc1cccc(S(=O)(=O)N[CH]O)c1 + [H]", "bond_dissociation_enthalpy_kcal_per_mol": 95.0}
{"substituent": "acetyl", "molecule": "CCc1cccc(S(=O)(=O)NCC(C)=O)c1", "product": "CCc1cccc(S(=O)(=O)N[CH]C(C)=O)c1 + [H]", "bond_dissociation_enthalpy_kcal_per_mol": 83.3}
{"substituent": "acetoxy", "molecule": "CCc1cccc(S(=O)(=O)NCOC(C)=O)c1", "product": "CCc1cccc(S(=O)(=O)N[CH]OC(C)=O)c1 + [H]", "bond_dissociation_enthalpy_kcal_per_mol": 100.2}
{"substituent": "chloro", "molecule": "CCc1cccc(S(=O)(=O)NCCl)c1", "product": "CCc1cccc(S(=O)(=O)N[CH]Cl)c1 + [H]", "bond_dissociation_enthalpy_kcal_per_mol": 97.4}
{"substituent": "methyl", "molecule": "CCNS(=O)(=O)c1cccc(CC)c1", "product": "C[CH]NS(=O)(=O)c1cccc(CC)c1 + [H]", "bond_dissociation_enthalpy_kcal_per_mol": 94.4}
{"substituent": "tert-butyl", "molecule": "CCc1cccc(S(=O)(=O)NCC(C)(C)C)c1", "product": "CCc1cccc(S(=O)(=O)N[CH]C(C)(C)C)c1 + [H]", "bond_dissociation_enthalpy_kcal_per_mol": 95.0}
{"substituent": "methylthio", "molecule": "CCc1cccc(S(=O)(=O)NCSC)c1", "product": "CCc1cccc(S(=O)(=O)N[CH]SC)c1 + [H]", "bond_dissociation_enthalpy_kcal_per_mol": 93.0}
{"substituent": "formyl", "molecule": "CCc1cccc(S(=O)(=O)NCC=O)c1", "product": "CCc1cccc(S(=O)(=O)N[CH]C=O)c1 + [H]", "bond_dissociation_enthalpy_kcal_per_mol": 81.0}
{"substituent": "methoxycarbonyl", "molecule": "CCc1cccc(S(=O)(=O)NCC(=O)OC)c1", "product": "CCc1cccc(S(=O)(=O)N[CH]C(=O)OC)c1 + [H]", "bond_dissociation_enthalpy_kcal_per_mol": 86.7}
{"substituent": "hydroxymethyl", "molecule": "CCc1cccc(S(=O)(=O)NCCO)c1", "product": "CCc1cccc(S(=O)(=O)N[CH]CO)c1 + [H]", "bond_dissociation_enthalpy_kcal_per_mol": 94.7}
{"substituent": "bromo", "molecule": "CCc1cccc(S(=O)(=O)NCBr)c1", "product": "CCc1cccc(S(=O)(=O)N[CH]Br)c1 + [H]", "bond_dissociation_enthalpy_kcal_per_mol": 98.5}

### Deprotonation enthalpy

{"substituent": "methoxy", "molecule": "COCNC(=O)C(N)Cc1ccccc1", "product": "COCNC(=O)[C-](N)Cc1ccccc1", "deprotonation_enthalpy_kcal_per_mol": 367.4}
{"substituent": "acetamido", "molecule": "CC(=O)NCNC(=O)C(N)Cc1ccccc1", "product": "CC(=O)NCNC(=O)[C-](N)Cc1ccccc1", "deprotonation_enthalpy_kcal_per_mol": 363.8}
{"substituent": "methylsulfonyl", "molecule": "CS(=O)(=O)CNC(=O)C(N)Cc1ccccc1", "product": "CS(=O)(=O)CNC(=O)[C-](N)Cc1ccccc1", "deprotonation_enthalpy_kcal_per_mol": 356.9}
{"substituent": "fluoro", "molecule": "NC(Cc1ccccc1)C(=O)NCF", "product": "N[C-](Cc1ccccc1)C(=O)NCF", "deprotonation_enthalpy_kcal_per_mol": 364.2}
{"substituent": "vinyl", "molecule": "C=CCNC(=O)C(N)Cc1ccccc1", "product": "C=CCNC(=O)[C-](N)Cc1ccccc1", "deprotonation_enthalpy_kcal_per_mol": 370.8}
{"substituent": "formyl", "molecule": "NC(Cc1ccccc1)C(=O)NCC=O", "product": "N[C-](Cc1ccccc1)C(=O)NCC=O", "deprotonation_enthalpy_kcal_per_mol": 363.9}
{"substituent": "acetyl", "molecule": "CC(=O)CNC(=O)C(N)Cc1ccccc1", "product": "CC(=O)CNC(=O)[C-](N)Cc1ccccc1", "deprotonation_enthalpy_kcal_per_mol": 368.0}
{"substituent": "nitro", "molecule": "NC(Cc1ccccc1)C(=O)NC[N+](=O)[O-]", "product": "N[C-](Cc1ccccc1)C(=O)NC[N+](=O)[O-]", "deprotonation_enthalpy_kcal_per_mol": 358.6}
{"substituent": "aminomethyl", "molecule": "NCCNC(=O)C(N)Cc1ccccc1", "product": "NCCNC(=O)[C-](N)Cc1ccccc1", "deprotonation_enthalpy_kcal_per_mol": 370.8}
{"substituent": "cyclopropyl", "molecule": "NC(Cc1ccccc1)C(=O)NCC1CC1", "product": "N[C-](Cc1ccccc1)C(=O)NCC1CC1", "deprotonation_enthalpy_kcal_per_mol": 372.0}
{"substituent": "dimethylamino", "molecule": "CN(C)CNC(=O)C(N)Cc1ccccc1", "product": "CN(C)CNC(=O)[C-](N)Cc1ccccc1", "deprotonation_enthalpy_kcal_per_mol": 370.1}
{"substituent": "amino", "molecule": "NCNC(=O)C(N)Cc1ccccc1", "product": "NCNC(=O)[C-](N)Cc1ccccc1", "deprotonation_enthalpy_kcal_per_mol": 369.3}
{"substituent": "methylthio", "molecule": "CSCNC(=O)C(N)Cc1ccccc1", "product": "CSCNC(=O)[C-](N)Cc1ccccc1", "deprotonation_enthalpy_kcal_per_mol": 366.1}
{"substituent": "carboxy", "molecule": "NC(Cc1ccccc1)C(=O)NCC(=O)O", "product": "N[C-](Cc1ccccc1)C(=O)NCC(=O)O", "deprotonation_enthalpy_kcal_per_mol": 349.5}
{"substituent": "methyl", "molecule": "CCNC(=O)C(N)Cc1ccccc1", "product": "CCNC(=O)[C-](N)Cc1ccccc1", "deprotonation_enthalpy_kcal_per_mol": 373.1}
{"substituent": "isopropyl", "molecule": "CC(C)CNC(=O)C(N)Cc1ccccc1", "product": "CC(C)CNC(=O)[C-](N)Cc1ccccc1", "deprotonation_enthalpy_kcal_per_mol": 372.4}
{"substituent": "carbamoyl", "molecule": "NC(=O)CNC(=O)C(N)Cc1ccccc1", "product": "NC(=O)CNC(=O)[C-](N)Cc1ccccc1", "deprotonation_enthalpy_kcal_per_mol": 360.1}
{"substituent": "acetoxy", "molecule": "CC(=O)OCNC(=O)C(N)Cc1ccccc1", "product": "CC(=O)OCNC(=O)[C-](N)Cc1ccccc1", "deprotonation_enthalpy_kcal_per_mol": 364.3}
{"substituent": "trifluoromethyl", "molecule": "NC(Cc1ccccc1)C(=O)NCC(F)(F)F", "product": "N[C-](Cc1ccccc1)C(=O)NCC(F)(F)F", "deprotonation_enthalpy_kcal_per_mol": 364.7}
{"substituent": "hydroxy", "molecule": "NC(Cc1ccccc1)C(=O)NCO", "product": "N[C-](Cc1ccccc1)C(=O)NCO", "deprotonation_enthalpy_kcal_per_mol": 364.6}
{"substituent": "chloro", "molecule": "NC(Cc1ccccc1)C(=O)NCCl", "product": "N[C-](Cc1ccccc1)C(=O)NCCl", "deprotonation_enthalpy_kcal_per_mol": 360.7}
{"substituent": "ethyl", "molecule": "CCCNC(=O)C(N)Cc1ccccc1", "product": "CCCNC(=O)[C-](N)Cc1ccccc1", "deprotonation_enthalpy_kcal_per_mol": 372.9}
{"substituent": "2-furyl", "molecule": "NC(Cc1ccccc1)C(=O)NCc1ccco1", "product": "N[C-](Cc1ccccc1)C(=O)NCc1ccco1", "deprotonation_enthalpy_kcal_per_mol": 370.7}
{"substituent": "ethynyl", "molecule": "C#CCNC(=O)C(N)Cc1ccccc1", "product": "C#CCNC(=O)[C-](N)Cc1ccccc1", "deprotonation_enthalpy_kcal_per_mol": 368.7}
{"substituent": "tert-butyl", "molecule": "CC(C)(C)CNC(=O)C(N)Cc1ccccc1", "product": "CC(C)(C)CNC(=O)[C-](N)Cc1ccccc1", "deprotonation_enthalpy_kcal_per_mol": 372.0}
{"substituent": "H", "molecule": "CNC(=O)C(N)Cc1ccccc1", "product": "CNC(=O)[C-](N)Cc1ccccc1", "deprotonation_enthalpy_kcal_per_mol": 373.7}
{"substituent": "mercapto", "molecule": "NC(Cc1ccccc1)C(=O)NCS", "product": "N[C-](Cc1ccccc1)C(=O)NCS", "deprotonation_enthalpy_kcal_per_mol": 364.5}
{"substituent": "hydroxymethyl", "molecule": "NC(Cc1ccccc1)C(=O)NCCO", "product": "N[C-](Cc1ccccc1)C(=O)NCCO", "deprotonation_enthalpy_kcal_per_mol": 365.7}
{"substituent": "methoxycarbonyl", "molecule": "COC(=O)CNC(=O)C(N)Cc1ccccc1", "product": "COC(=O)CNC(=O)[C-](N)Cc1ccccc1", "deprotonation_enthalpy_kcal_per_mol": 370.6}
{"substituent": "cyano", "molecule": "N#CCNC(=O)C(N)Cc1ccccc1", "product": "N#CCNC(=O)[C-](N)Cc1ccccc1", "deprotonation_enthalpy_kcal_per_mol": 361.7}